Calculated forces (±0.009 eV/Å), one bond to hydrogen stretched or pressed. Atoms in the order of the SMILES, hydrogens last

| molecule | bond | relaxed length (Å) | length (Å) | force on H, away from its neighbour (eV/Å) | energy above the relaxed shape (eV) |
| --- | --- | --- | --- | --- | --- |
| CC/C=C/N(C)CCl | C6–H16 | 1.09 | 1.42 | -4.25 | 0.95 |
| [SiH3][C@H]1N[C@@H]1C1CCC1 | C4–H14 | 1.09 | 1.30 | -3.92 | 0.53 |
| COc1ccc(/N=C/C=C/C(C)C)cc1 | C12–H27 | 1.09 | 0.96 | 6.27 | 0.36 |
| C=C(C#N)/C=C\c1ccccc1 | C5–H15 | 1.09 | 1.31 | -4.11 | 0.55 |
| C=C(CO/C=C\c1ccc(N)cc1)OC | C12–H26 | 1.08 | 1.29 | -4.12 | 0.55 |
| C=CC/C=C\CO[C@H](C)C=C | C9–H23 | 1.09 | 1.20 | -2.65 | 0.16 |
| CC(=O)C[C@H]1N[C@H]1[SiH3] | Si8–H17 | 1.47 | 1.30 | 4.90 | 0.38 |